Conformers, calculated (isolated molecules, atoms numbered as in the SMILES, hydrogens last, from a machine-learned potential, ±0.4 kJ/mol)

C=C(C)/C=N\C(=O)COC

conformer: shape, ΔE (kJ/mol)
1: C1-C2-C4-N5 -176°; C4-N5-C6-O7 90°; N5-C6-C8-O9 25°; C6-C8-O9-C10 -91°, 0.00
2: C1-C2-C4-N5 -178°; C4-N5-C6-O7 87°; N5-C6-C8-O9 38°; C6-C8-O9-C10 -174°, 0.57
3: C1-C2-C4-N5 179°; C4-N5-C6-O7 -80°; N5-C6-C8-O9 -174°; C6-C8-O9-C10 -78°, 2.24
4: C1-C2-C4-N5 179°; C4-N5-C6-O7 -78°; N5-C6-C8-O9 175°; C6-C8-O9-C10 74°, 3.95

C=C(C)/C=N/C(=O)CSC

1: C1-C2-C4-N5 180°; C4-N5-C6-O7 68°; N5-C6-C8-S9 86°; C6-C8-S9-C10 70°, 0.00
2: C1-C2-C4-N5 -179°; C4-N5-C6-O7 40°; N5-C6-C8-S9 -86°; C6-C8-S9-C10 -69°, 3.54
3: C1-C2-C4-N5 179°; C4-N5-C6-O7 -43°; N5-C6-C8-S9 76°; C6-C8-S9-C10 -85°, 6.18
4: C1-C2-C4-N5 -179°; C4-N5-C6-O7 46°; N5-C6-C8-S9 172°; C6-C8-S9-C10 69°, 6.77

C=C(C)CC(=O)/N=C/C#N

1: C1-C2-C4-C5 105°; C2-C4-C5-O6 92°; C4-C5-N7-C8 104°, 0.00
2: C1-C2-C4-C5 -111°; C2-C4-C5-O6 -110°; C4-C5-N7-C8 -123°, 0.69
3: C1-C2-C4-C5 111°; C2-C4-C5-O6 5°; C4-C5-N7-C8 136°, 1.12
4: C1-C2-C4-C5 107°; C2-C4-C5-O6 86°; C4-C5-N7-C8 -139°, 2.89

C=C(C)CC(=O)/N=C\C#N

1: C1-C2-C4-C5 105°; C2-C4-C5-O6 100°; C4-C5-N7-C8 104°, 0.00
2: C1-C2-C4-C5 -113°; C2-C4-C5-O6 7°; C4-C5-N7-C8 97°, 4.80
3: C1-C2-C4-C5 80°; C2-C4-C5-O6 -137°; C4-C5-N7-C8 -111°, 6.88

C=C(C)CC(=O)/N=C\C(F)(F)F

1: C1-C2-C4-C5 102°; C2-C4-C5-O6 101°; C4-C5-N7-C8 104°; N7-C8-C9-F10 0°, 0.00
2: C1-C2-C4-C5 102°; C2-C4-C5-O6 178°; C4-C5-N7-C8 -94°; N7-C8-C9-F10 -114°, 1.47

C=C(C)CC(=O)/N=C/C1CC1

1: C1-C2-C4-C5 109°; C2-C4-C5-O6 102°; C4-C5-N7-C8 130°; N7-C8-C9-C10 146°, 0.00
2: C1-C2-C4-C5 116°; C2-C4-C5-O6 118°; C4-C5-N7-C8 133°; N7-C8-C9-C10 -26°, 0.22
3: C1-C2-C4-C5 112°; C2-C4-C5-O6 2°; C4-C5-N7-C8 140°; N7-C8-C9-C10 -35°, 0.39
4: C1-C2-C4-C5 105°; C2-C4-C5-O6 93°; C4-C5-N7-C8 127°; N7-C8-C9-C10 36°, 0.73
5: C1-C2-C4-C5 -87°; C2-C4-C5-O6 124°; C4-C5-N7-C8 135°; N7-C8-C9-C10 -147°, 1.74